Calculated electron affinities of radicals (gas phase, 298.15 K, ±2 kJ/mol)

{"radical": "COC(=O)[CH]OC[N+](=O)[O-]", "anion": "COC(=O)[CH-]OC[N+](=O)[O-]", "electron_affinity_kj_per_mol": 193}